Geometry and vibrations, calculated (isolated molecules, Å, at the energy minimum)

C=CC/C=C/C=C\C=C\OC(C)=O, C11H14O2:

27
C11H14O2
H -4.687 -0.105 4.449
C -4.652 0.700 3.727
O 3.946 -0.293 -4.021
O 3.109 0.406 -2.041
H -3.078 -1.410 1.329
H -1.493 0.548 3.101
H 1.970 -0.962 -3.123
C 1.997 -0.391 -2.207
H -1.967 -1.970 -0.733
C -1.222 -0.616 0.770
C 1.054 -0.406 -1.261
H 4.799 2.308 -2.557
H -0.411 0.046 1.053
H 5.634 0.983 -1.760
C 5.177 1.297 -2.696
H -3.596 1.673 2.206
C -2.397 -0.037 2.918
H 5.907 1.275 -3.496
H -5.501 1.366 3.683
C -1.136 -1.315 -0.497
C 4.044 0.380 -3.033
C -2.259 -0.755 1.609
H -2.492 -0.760 3.732
C -0.132 -1.224 -1.394
H -0.207 -1.810 -2.302
H 1.194 0.211 -0.384
C -3.600 0.862 2.927

Frequencies (harmonic, cm-1): 23, 32, 49, 65, 77, 86, 118, 134, 144, 180, 234, 274, 291, 362, 376, 418, 472, 506, 514, 597, 618, 663, 699, 774, 848, 859, 902, 919, 937, 944, 947, 980, 1009, 1011, 1020, 1057, 1071, 1072, 1134, 1149, 1185, 1234, 1257, 1266, 1286, 1296, 1319, 1321, 1336, 1347, 1410, 1454, 1457, 1480, 1480, 1487, 1629, 1686, 1697, 1702, 1818, 3026, 3067, 3074, 3139, 3142, 3142, 3151, 3154, 3159, 3172, 3186, 3195, 3226, 3236
Zero-point energy: 139.8 kcal/mol
Entropy at 298.15 K (vibrations below 60 cm^-1 counted as 60): 520.5 J/(mol K)
Rotational constants (GHz): 2.487, 0.183, 0.174

C=CC/C=C/C=C/C=C/Oc1ccccc1, C15H16O:

32
C15H16O
H 1.800 -0.248 1.659
C 0.853 0.281 1.621
C -2.603 -2.617 -5.646
H -1.290 -4.636 -3.243
H 3.268 3.703 6.267
H 4.015 4.964 5.140
O -0.620 -2.524 -2.004
H 1.395 2.404 5.527
H -2.457 -4.751 -5.434
C -1.295 -2.502 -3.199
H 0.357 3.228 4.366
C 1.545 1.688 3.519
H 2.490 1.155 3.568
H -2.577 -0.474 -5.574
H 1.079 -1.663 -0.275
H -1.765 -0.974 -1.222
C -2.306 -1.390 -5.068
H -1.387 -0.365 -3.414
C 0.649 1.342 2.583
C 3.273 4.195 5.303
H -3.113 -2.662 -6.596
C 1.350 2.797 4.509
C -1.581 -3.738 -3.769
C -2.233 -3.790 -4.992
C -0.801 -1.466 -1.161
C -0.061 -0.074 0.697
C 0.139 -1.126 -0.272
C -1.646 -1.322 -3.844
H -1.009 0.455 0.668
C 2.396 3.864 4.357
H 2.429 4.368 3.397
H -0.294 1.878 2.531

Frequencies (harmonic, cm-1): 17, 29, 44, 53, 65, 88, 115, 165, 189, 202, 226, 255, 304, 360, 364, 399, 420, 424, 474, 502, 534, 574, 622, 628, 668, 704, 769, 804, 833, 838, 857, 883, 906, 911, 930, 936, 949, 971, 982, 1000, 1017, 1018, 1020, 1044, 1070, 1098, 1126, 1135, 1167, 1172, 1188, 1190, 1226, 1254, 1273, 1289, 1309, 1322, 1323, 1328, 1329, 1340, 1354, 1386, 1456, 1480, 1492, 1530, 1638, 1641, 1652, 1688, 1698, 1707, 3024, 3071, 3133, 3137, 3140, 3141, 3148, 3152, 3163, 3177, 3186, 3193, 3204, 3209, 3215, 3236
Zero-point energy: 166.5 kcal/mol
Entropy at 298.15 K (vibrations below 60 cm^-1 counted as 60): 538.0 J/(mol K)
Rotational constants (GHz): 2.662, 0.108, 0.106

C=CC/C=C/C=C\C=C/Oc1ccccc1, C15H16O:

32
C15H16O
H -0.588 -0.978 -7.036
C 1.238 -0.051 -6.384
C -0.316 0.573 -0.393
H 1.055 -0.489 7.823
H -0.432 0.992 2.334
H -0.867 -1.504 -0.545
C -0.037 -0.579 -6.196
H -1.635 0.655 5.580
C -0.707 -0.030 2.570
C 0.227 -0.168 7.208
H -0.487 1.581 4.615
H 1.929 0.808 -3.171
C -0.708 0.585 5.007
H 2.932 0.854 -5.428
C 1.936 0.455 -5.296
C -0.615 -0.590 -4.935
C 0.396 0.144 5.924
H 0.104 1.765 -2.111
H -0.109 1.409 0.258
C -0.885 -0.361 3.857
C 1.373 0.443 -4.022
C -0.704 -0.704 0.166
H -1.157 -1.382 4.107
O -0.524 -0.145 -2.630
H 1.383 0.067 5.481
C -0.872 -0.970 1.479
C 0.093 -0.074 -3.855
H -1.157 -1.977 1.760
H -1.605 -0.989 -4.768
C -0.197 0.807 -1.707
H -0.747 -0.107 7.675
H 1.683 -0.040 -7.368

Frequencies (harmonic, cm-1): 15, 30, 36, 44, 66, 92, 119, 132, 166, 180, 258, 272, 327, 370, 400, 421, 427, 484, 493, 524, 558, 606, 622, 668, 704, 738, 768, 770, 803, 840, 852, 862, 902, 912, 935, 936, 945, 975, 981, 1000, 1001, 1011, 1019, 1021, 1044, 1074, 1093, 1100, 1137, 1171, 1184, 1188, 1236, 1249, 1268, 1286, 1296, 1319, 1324, 1334, 1338, 1353, 1393, 1456, 1473, 1480, 1491, 1530, 1620, 1640, 1649, 1686, 1696, 1697, 3025, 3072, 3139, 3142, 3152, 3153, 3160, 3179, 3185, 3189, 3192, 3203, 3208, 3212, 3214, 3236
Zero-point energy: 166.9 kcal/mol
Entropy at 298.15 K (vibrations below 60 cm^-1 counted as 60): 535.3 J/(mol K)
Rotational constants (GHz): 2.461, 0.122, 0.119

C=CC/C=C/C=C/C=C/[N+](=O)[O-], C9H11NO2:

23
C9H11NO2
H 4.906 -0.691 2.533
H 1.045 -0.070 -1.304
H 4.628 -2.512 2.676
C -1.583 0.453 -1.027
H 1.337 0.242 1.726
C 3.103 -0.252 0.496
C 3.493 -1.517 1.207
O -6.053 1.136 -2.346
C -2.968 0.748 -0.763
C -3.898 0.802 -1.722
C 0.740 0.112 -0.279
H 2.985 -2.420 0.888
H 3.719 0.569 0.871
H -1.288 0.268 -2.053
C -0.657 0.403 -0.048
H 3.298 -0.350 -0.574
H -0.964 0.589 0.977
H -3.279 0.939 0.257
N -5.275 1.108 -1.399
H -3.747 0.638 -2.776
O -5.583 1.317 -0.233
C 1.654 0.065 0.702
C 4.387 -1.577 2.192

Frequencies (harmonic, cm-1): 29, 42, 64, 71, 87, 150, 168, 183, 236, 265, 317, 347, 409, 423, 479, 521, 605, 666, 715, 755, 816, 850, 892, 910, 941, 949, 952, 990, 992, 1020, 1032, 1070, 1130, 1164, 1187, 1217, 1243, 1283, 1306, 1310, 1325, 1325, 1332, 1374, 1388, 1457, 1480, 1575, 1638, 1680, 1688, 1698, 3030, 3078, 3141, 3144, 3145, 3152, 3156, 3161, 3190, 3238, 3252
Zero-point energy: 115.0 kcal/mol
Entropy at 298.15 K (vibrations below 60 cm^-1 counted as 60): 476.3 J/(mol K)
Rotational constants (GHz): 5.229, 0.198, 0.194

C=CC/C=C/C=C/C=C\[N+](=O)[O-], C9H11NO2:

23
C9H11NO2
H 1.705 -0.759 1.267
C 4.960 0.689 0.900
H -2.521 -2.413 -0.174
H 5.827 0.422 0.314
C 0.276 0.457 0.334
C -0.719 -0.575 0.164
H 5.090 0.772 1.972
H 0.030 1.449 -0.030
H 2.776 1.393 2.138
C 1.467 0.239 0.912
O -5.844 -0.624 -2.231
C 3.779 0.914 0.328
C 2.531 1.280 1.080
C -1.922 -0.368 -0.414
H -4.672 -2.390 -1.183
H -0.465 -1.569 0.522
H 2.149 2.240 0.725
N -4.757 -0.373 -1.722
C -2.855 -1.457 -0.563
H -2.196 0.610 -0.775
O -4.242 0.739 -1.699
H 3.678 0.819 -0.747
C -4.076 -1.496 -1.119

Frequencies (harmonic, cm-1): 25, 39, 50, 83, 94, 102, 185, 217, 249, 266, 324, 377, 411, 452, 484, 514, 641, 665, 702, 801, 817, 830, 895, 912, 940, 941, 949, 961, 987, 1020, 1033, 1069, 1121, 1136, 1188, 1219, 1249, 1278, 1302, 1322, 1325, 1330, 1355, 1377, 1417, 1457, 1480, 1571, 1628, 1672, 1687, 1697, 3030, 3078, 3140, 3140, 3143, 3153, 3155, 3155, 3234, 3238, 3259
Zero-point energy: 115.2 kcal/mol
Entropy at 298.15 K (vibrations below 60 cm^-1 counted as 60): 474.2 J/(mol K)
Rotational constants (GHz): 4.245, 0.223, 0.217

C=CC/C=C/C=C/C=C\c1ccc([N+](=O)[O-])cc1, C15H15NO2:

33
C15H15NO2
H -0.883 1.192 4.066
C 2.454 -0.408 -4.458
C -4.094 0.820 5.621
C -2.992 1.422 3.453
H -3.117 2.439 3.833
C 2.351 -0.591 -2.039
H -1.674 0.785 1.139
C 2.333 0.041 0.404
C 2.966 -0.297 -0.738
C 0.383 0.566 1.791
H 0.690 -1.723 -1.276
C -1.021 0.836 2.005
C 2.992 -0.157 -3.206
H 3.919 0.394 -3.126
H 2.950 0.208 1.279
H -4.494 0.089 6.309
O 1.299 -0.990 -6.835
H 2.934 -0.068 -5.362
H 1.032 0.607 2.660
C -1.540 1.146 3.203
H -0.296 -2.159 -3.514
H -3.535 1.355 2.508
N 0.687 -1.389 -5.855
C 1.264 -1.116 -4.535
C 0.917 0.271 0.588
C -3.574 0.460 4.449
C 1.166 -1.327 -2.161
H -3.542 -0.589 4.177
O -0.373 -1.998 -5.896
H 4.049 -0.327 -0.720
H 0.268 0.240 -0.279
H -4.135 1.860 5.919
C 0.614 -1.589 -3.406

Frequencies (harmonic, cm-1): 20, 22, 42, 52, 63, 79, 98, 112, 136, 184, 221, 242, 259, 284, 300, 350, 387, 406, 422, 442, 482, 510, 524, 546, 607, 637, 664, 690, 727, 752, 783, 813, 824, 854, 870, 885, 894, 909, 939, 949, 957, 988, 991, 1001, 1020, 1028, 1034, 1068, 1100, 1122, 1132, 1134, 1181, 1199, 1210, 1225, 1250, 1278, 1302, 1322, 1323, 1328, 1336, 1342, 1358, 1384, 1430, 1454, 1457, 1479, 1532, 1579, 1623, 1644, 1649, 1671, 1686, 1697, 3026, 3073, 3137, 3139, 3142, 3146, 3147, 3154, 3168, 3172, 3189, 3204, 3234, 3235, 3237
Zero-point energy: 165.7 kcal/mol
Entropy at 298.15 K (vibrations below 60 cm^-1 counted as 60): 568.4 J/(mol K)
Rotational constants (GHz): 0.819, 0.116, 0.104